# Bond lengths and angles (computed, isolated molecules, atoms numbered as in the SMILES, hydrogens last)

## C#CC[C@@H]1NC(=O)[C@H]1P(C)C

| bond | length (Å) |
| --- | --- |
| C1#C2 | 1.205 |
| C2-C3 | 1.461 |
| C3-C4 | 1.520 |
| C4-N5 | 1.462 |
| N5-C6 | 1.368 |
| C6=O7 | 1.204 |
| C6-C8 | 1.539 |
| C8-P9 | 1.846 |
| P9-C10 | 1.838 |
| P9-C11 | 1.835 |
| C8-C4 | 1.552 |

| angle | value (degrees) |
| --- | --- |
| C1-C2-C3 | 177.3 |
| C2-C3-C4 | 111.2 |
| C3-C4-N5 | 114.6 |
| C3-C4-C8 | 116.3 |
| N5-C4-C8 | 87.4 |
| C4-N5-C6 | 95.7 |
| N5-C6-O7 | 132.8 |
| N5-C6-C8 | 91.3 |
| O7-C6-C8 | 135.8 |
| C6-C8-P9 | 117.4 |
| C6-C8-C4 | 85.6 |
| P9-C8-C4 | 116.4 |
| C8-P9-C10 | 99.9 |
| C8-P9-C11 | 98.3 |

## C#CC[C@@H]1NC(=O)[C@@H]1[Si](C)(C)C

| bond | length (Å) |
| --- | --- |
| C1#C2 | 1.205 |
| C2-C3 | 1.461 |
| C3-C4 | 1.521 |
| C4-N5 | 1.463 |
| N5-C6 | 1.370 |
| C6=O7 | 1.204 |
| C6-C8 | 1.536 |
| C8-Si9 | 1.892 |
| Si9-C10 | 1.866 |
| Si9-C11 | 1.863 |
| Si9-C12 | 1.869 |
| C8-C4 | 1.558 |

| angle | value (degrees) |
| --- | --- |
| C1-C2-C3 | 177.5 |
| C2-C3-C4 | 110.9 |
| C3-C4-N5 | 114.4 |
| C3-C4-C8 | 119.5 |
| N5-C4-C8 | 87.5 |
| C4-N5-C6 | 95.1 |
| N5-C6-O7 | 132.7 |
| N5-C6-C8 | 91.8 |
| O7-C6-C8 | 135.5 |
| C6-C8-Si9 | 112.8 |
| C6-C8-C4 | 85.0 |
| Si9-C8-C4 | 124.9 |
| C8-Si9-C10 | 110.6 |
| C8-Si9-C11 | 104.9 |

## C=C(C)[C@@H]1C(=O)N[C@@H]1C

| bond | length (Å) |
| --- | --- |
| C1=C2 | 1.335 |
| C2-C3 | 1.501 |
| C2-C4 | 1.496 |
| C4-C5 | 1.540 |
| C5=O6 | 1.203 |
| C5-N7 | 1.365 |
| N7-C8 | 1.466 |
| C8-C9 | 1.511 |
| C8-C4 | 1.572 |

| angle | value (degrees) |
| --- | --- |
| C1-C2-C3 | 122.5 |
| C1-C2-C4 | 122.1 |
| C3-C2-C4 | 115.4 |
| C2-C4-C5 | 118.7 |
| C2-C4-C8 | 118.7 |
| C5-C4-C8 | 85.4 |
| C4-C5-O6 | 135.8 |
| C4-C5-N7 | 91.5 |
| O6-C5-N7 | 132.7 |
| C5-N7-C8 | 96.4 |
| N7-C8-C9 | 114.3 |
| N7-C8-C4 | 86.6 |
| C9-C8-C4 | 118.0 |

## C=C(C)[C@@H]1C(=O)N[C@@H]1CC

| bond | length (Å) |
| --- | --- |
| C1=C2 | 1.334 |
| C2-C3 | 1.501 |
| C2-C4 | 1.496 |
| C4-C5 | 1.539 |
| C5=O6 | 1.203 |
| C5-N7 | 1.365 |
| N7-C8 | 1.468 |
| C8-C9 | 1.513 |
| C9-C10 | 1.523 |
| C8-C4 | 1.571 |

| angle | value (degrees) |
| --- | --- |
| C1-C2-C3 | 122.5 |
| C1-C2-C4 | 122.1 |
| C3-C2-C4 | 115.4 |
| C2-C4-C5 | 118.8 |
| C2-C4-C8 | 118.8 |
| C5-C4-C8 | 85.4 |
| C4-C5-O6 | 135.7 |
| C4-C5-N7 | 91.7 |
| O6-C5-N7 | 132.6 |
| C5-N7-C8 | 96.2 |
| N7-C8-C9 | 114.3 |
| N7-C8-C4 | 86.7 |
| C9-C8-C4 | 118.7 |
| C8-C9-C10 | 111.6 |

## C=C(C)[C@@H]1C(=O)N[C@H]1COC

| bond | length (Å) |
| --- | --- |
| C1=C2 | 1.335 |
| C2-C3 | 1.500 |
| C2-C4 | 1.495 |
| C4-C5 | 1.550 |
| C5=O6 | 1.202 |
| C5-N7 | 1.366 |
| N7-C8 | 1.461 |
| C8-C9 | 1.504 |
| C9-O10 | 1.409 |
| O10-C11 | 1.410 |
| C8-C4 | 1.556 |

| angle | value (degrees) |
| --- | --- |
| C1-C2-C3 | 122.5 |
| C1-C2-C4 | 120.7 |
| C3-C2-C4 | 116.8 |
| C2-C4-C5 | 116.4 |
| C2-C4-C8 | 117.8 |
| C5-C4-C8 | 85.0 |
| C4-C5-O6 | 135.4 |
| C4-C5-N7 | 91.4 |
| O6-C5-N7 | 133.2 |
| C5-N7-C8 | 95.8 |
| N7-C8-C9 | 114.5 |
| N7-C8-C4 | 87.7 |
| C9-C8-C4 | 115.5 |
| C8-C9-O10 | 107.8 |

## C=C(C)[C@@H]1C(=O)N[C@@H]1N(C)C

| bond | length (Å) |
| --- | --- |
| C1=C2 | 1.335 |
| C2-C3 | 1.499 |
| C2-C4 | 1.498 |
| C4-C5 | 1.537 |
| C5=O6 | 1.203 |
| C5-N7 | 1.370 |
| N7-C8 | 1.480 |
| C8-N9 | 1.432 |
| N9-C10 | 1.456 |
| N9-C11 | 1.454 |
| C8-C4 | 1.569 |

| angle | value (degrees) |
| --- | --- |
| C1-C2-C3 | 123.0 |
| C1-C2-C4 | 121.4 |
| C3-C2-C4 | 115.5 |
| C2-C4-C5 | 120.3 |
| C2-C4-C8 | 122.1 |
| C5-C4-C8 | 85.8 |
| C4-C5-O6 | 135.8 |
| C4-C5-N7 | 91.9 |
| O6-C5-N7 | 132.3 |
| C5-N7-C8 | 95.6 |
| N7-C8-N9 | 117.9 |
| N7-C8-C4 | 86.6 |
| N9-C8-C4 | 120.3 |
| C8-N9-C10 | 114.7 |